## Enthalpies of isomers of C8H16O4SSi, computed (isolated molecules, 298.15 K, from a machine-learned potential, ±0.2 kcal/mol)

{"isomer": "C[Si](C)(C)/C=C\\C(=O)OCS(C)(=O)=O", "delta_h_relative_to_the_lowest_isomer_listed_kcal_per_mol": 0.9}
{"isomer": "C[Si](C)(C)/C=C/C(=O)OCS(C)(=O)=O", "delta_h_relative_to_the_lowest_isomer_listed_kcal_per_mol": 0.0}